Calculated positions (Å) and forces (meV/Å, ±9), distorted molecules. Atoms in the order of the SMILES, hydrogens last

NCC/C=N\O

Energy above the relaxed shape: 7526 meV

atom,x (Å),y (Å),z (Å),Fx (meV/Å),Fy (meV/Å),Fz (meV/Å)
N1,-0.197,-2.104,0.631,1446,722,-705
C2,0.960,-0.814,-0.034,-3679,-947,15786
C3,0.185,0.507,0.308,6605,-4515,-9352
C4,-0.758,0.415,-0.758,-2626,9648,776
N5,-1.314,1.590,-1.160,3090,-1551,2645
O6,-0.600,2.572,-0.262,-4591,4208,-3535
H7,0.389,-3.025,0.399,-1866,2401,1933
H8,-0.551,-1.817,1.679,2121,-1530,-3172
H9,1.806,-1.161,0.804,-1719,1825,-1923
H10,1.278,-1.267,-0.749,2827,-4005,-9700
H11,0.155,0.490,1.242,-1693,292,7779
H12,1.209,0.893,0.049,-1438,2336,-101
H13,-1.150,-0.193,-1.402,-1309,-5164,-2613
H14,-1.192,3.483,-0.683,2830,-3721,2186

Bond to hydrogen, length, relaxed length, force on H away from its neighbour:
N1–H7 1.116 1.011 -3363
N1–H8 1.143 1.012 -3950
C2–H9 1.240 1.095 -2982
C2–H10 0.904 1.092 10671
C3–H11 0.935 1.095 7823
C3–H12 1.125 1.091 -484
C4–H13 0.969 1.081 5509
O6–H14 1.165 0.959 -5137

S=C(CCl)c1ccncc1

Energy above the relaxed shape: 4921 meV

atom,x (Å),y (Å),z (Å),Fx (meV/Å),Fy (meV/Å),Fz (meV/Å)
S1,-2.667,1.200,-0.309,49,-1134,448
C2,-1.578,-0.045,-0.109,-990,2206,-1690
C3,-2.151,-1.504,-0.186,22471,-1122,2370
Cl4,-1.352,-2.237,-1.723,-987,375,1277
C5,-0.126,0.437,-0.132,-4522,-16512,3795
C6,0.796,-0.698,0.338,-1096,3087,-1251
C7,2.094,-0.314,0.501,-1561,-2812,555
N8,2.629,0.883,0.369,206,1574,-39
C9,1.768,1.769,0.031,-2253,2432,-2601
C10,0.288,1.531,-0.363,9973,8623,441
H11,-2.961,-1.370,-0.289,-19324,1916,-2302
H12,-1.693,-2.018,0.697,-1210,-150,-907
H13,0.388,-1.695,0.514,515,428,-89
H14,2.736,-1.041,0.848,1567,-1550,609
H15,2.117,2.814,-0.169,-226,-977,486
H16,-0.185,2.388,-0.444,-2610,3617,-1102

Bond to hydrogen, length, relaxed length, force on H away from its neighbour:
C3–H11 0.827 1.082 19513
C3–H12 1.120 1.089 -1141
C6–H13 1.092 1.080 -598
C7–H14 1.030 1.082 2276
C9–H15 1.120 1.081 -1069
C10–H16 0.982 1.080 4504